# Electron affinities of radicals, calculated (gas phase, 298.15 K, machine-learned potential, ±0.4 kcal/mol)

| radical | anion | electron affinity (kcal/mol) |
| --- | --- | --- |
| CC#C[N]C(=O)O | CC#C[N-]C(=O)O | 64.7 |
| CC#CNC([O])=O | CC#CNC(=O)[O-] | 86.1 |